Conformers, computed (isolated molecules, atoms numbered as in the SMILES, hydrogens last, ±0.1 kcal/mol)

COc1ccc([C@H]2C[C@@H]2OC)cc1:

conformer: shape | relative energy (kcal/mol)
- 1: C1-O2-C3-C4 -179°; C5-C6-C7-C8 -132°; C8-C9-O10-C11 -151° | 0.00
- 2: C1-O2-C3-C4 -1°; C5-C6-C7-C8 -141°; C8-C9-O10-C11 -151° | 0.05
- 3: C1-O2-C3-C4 0°; C5-C6-C7-C8 -126°; C8-C9-O10-C11 -151° | 0.09
- 4: C1-O2-C3-C4 1°; C5-C6-C7-C8 48°; C8-C9-O10-C11 82° | 0.19
- 5: C1-O2-C3-C4 -1°; C5-C6-C7-C8 -134°; C8-C9-O10-C11 82° | 0.22

COc1ccc([C@H]2C[C@H]2[S@](C)=O)cc1:

- 1: C1-O2-C3-C4 0°; C5-C6-C7-C8 -134°; C8-C9-S10-C11 -89° | 0.00
- 2: C1-O2-C3-C4 179°; C5-C6-C7-C8 -136°; C8-C9-S10-C11 -89° | 0.26
- 3: C1-O2-C3-C4 179°; C5-C6-C7-C8 173°; C8-C9-S10-C11 133° | 1.20

COc1ccc([C@H]2C[C@@H]2c2ccc(Cl)cc2)cc1:

- 1: C1-O2-C3-C4 -178°; C5-C6-C7-C8 -27°; C8-C9-C10-C11 4° | 0.00
- 2: C1-O2-C3-C4 -179°; C5-C6-C7-C8 18°; C8-C9-C10-C11 150° | 0.01
- 3: C1-O2-C3-C4 1°; C5-C6-C7-C8 -33°; C8-C9-C10-C11 -131° | 0.34
- 4: C1-O2-C3-C4 0°; C5-C6-C7-C8 -126°; C8-C9-C10-C11 -125° | 0.92

COc1ccc([C@H]2C[C@H]2c2ccc(F)cc2)cc1:

- 1: C1-O2-C3-C4 -180°; C5-C6-C7-C8 41°; C8-C9-C10-C11 22° | 0.00
- 2: C1-O2-C3-C4 -180°; C5-C6-C7-C8 -140°; C8-C9-C10-C11 21° | 0.06
- 3: C1-O2-C3-C4 -179°; C5-C6-C7-C8 163°; C8-C9-C10-C11 137° | 0.13

COc1ccc([C@H]2C[C@@H]2c2ccc(F)cc2)cc1:

- 1: C1-O2-C3-C4 -180°; C5-C6-C7-C8 -30°; C8-C9-C10-C11 151° | 0.00
- 2: C1-O2-C3-C4 -180°; C5-C6-C7-C8 -145°; C8-C9-C10-C11 148° | 0.53
- 3: C1-O2-C3-C4 0°; C5-C6-C7-C8 148°; C8-C9-C10-C11 51° | 0.72
- 4: C1-O2-C3-C4 0°; C5-C6-C7-C8 -13°; C8-C9-C10-C11 -130° | 1.19
- 5: C1-O2-C3-C4 1°; C5-C6-C7-C8 56°; C8-C9-C10-C11 -125° | 1.42

COc1ccc([C@H]2C[C@H]2c2ccc(N)cc2)cc1:

- 1: C1-O2-C3-C4 -1°; C5-C6-C7-C8 -19°; C8-C9-C10-C11 -44°; C12-C13-N14-H30 -28° | 0.00
- 2: C1-O2-C3-C4 0°; C5-C6-C7-C8 -22°; C8-C9-C10-C11 -42°; C12-C13-N14-H30 -156° | 0.00
- 3: C1-O2-C3-C4 -1°; C5-C6-C7-C8 -17°; C8-C9-C10-C11 -42°; C12-C13-N14-H30 156° | 0.09
- 4: C1-O2-C3-C4 180°; C5-C6-C7-C8 -137°; C8-C9-C10-C11 -164°; C12-C13-N14-H30 -156° | 0.12
- 5: C1-O2-C3-C4 0°; C5-C6-C7-C8 16°; C8-C9-C10-C11 153°; C12-C13-N14-H30 -27° | 0.61